Calculated positions (Å) and forces (eV/Å, ±0.009), distorted molecules. Atoms in the order of the SMILES, hydrogens last

CO[C@H]1C=C[C@@H](N)C=C1

Energy above the relaxed shape: 6.900 eV

20
positions, forces
C 0.105 2.120 -1.376 2.959 -6.616 -11.417
O 0.092 2.284 -0.216 -1.386 3.576 17.164
C -0.101 1.155 0.799 -6.882 5.326 -1.525
C -1.469 0.556 0.462 10.167 -8.657 1.332
C -1.541 -0.789 0.298 4.979 0.361 -0.388
C -0.170 -1.717 0.257 -2.142 -0.857 6.662
N -0.127 -2.664 -0.838 4.319 1.802 -2.773
C 0.999 -0.940 0.865 -0.974 1.816 -4.205
C 0.999 0.403 0.768 7.260 -2.017 2.638
H 1.252 1.536 -1.532 -2.419 0.285 -1.317
H -0.783 1.476 -1.695 1.068 0.663 -1.019
H 0.309 3.004 -1.879 -0.422 1.703 -1.473
H -0.267 1.649 1.790 0.524 0.222 -0.953
H -2.222 1.023 0.325 -9.152 6.591 -1.225
H -2.349 -1.343 0.013 -2.342 -1.025 -0.547
H -0.225 -2.402 1.242 -0.994 0.689 -1.794
H 0.217 -1.864 -1.627 -0.868 -3.351 1.648
H 0.787 -3.417 -0.732 -3.107 3.040 -0.265
H 1.941 -1.337 0.737 1.917 -1.543 0.524
H 2.005 1.065 1.090 -2.507 -2.010 -1.063

C=CCN(C(=O)O)c1ccccc1

Energy above the relaxed shape: 5.291 eV

24
positions, forces
C -0.012 -2.294 -1.797 3.860 12.286 5.793
C 0.256 -1.023 -2.341 0.698 -0.721 -2.888
C 0.818 0.335 -1.666 -0.364 -4.879 1.039
N 0.898 0.137 -0.192 3.954 -1.354 -2.115
C 2.083 -0.492 0.236 -0.932 -1.376 5.119
O 2.274 -0.796 1.560 -0.165 1.508 -7.286
O 2.943 -0.884 -0.808 2.366 0.575 4.828
C -0.162 0.420 0.654 -1.346 -0.667 -2.508
C -1.496 0.200 0.119 4.730 1.251 2.406
C -2.493 0.691 0.790 -2.936 1.902 6.509
C -2.396 1.177 2.172 9.035 -1.124 -2.626
C -0.958 1.361 2.667 -3.390 -0.999 -3.339
C 0.142 1.027 1.797 -0.964 1.190 4.609
H -0.253 -3.017 -2.300 -2.593 -7.704 -5.197
H 0.142 -2.264 -0.680 -0.452 -0.786 -1.259
H 0.283 -0.844 -3.599 -0.390 -0.779 3.554
H 0.167 1.085 -1.915 -1.609 1.994 -0.291
H 1.796 0.528 -2.066 0.279 0.037 -0.073
H 3.856 -1.028 -0.193 -3.494 0.260 -2.492
H -1.572 -0.125 -0.814 -0.447 -1.661 -3.666
H -3.508 0.626 0.680 -2.346 -0.486 -2.117
H -2.972 1.671 2.820 -3.388 1.250 1.643
H -0.942 1.890 3.578 0.852 0.306 1.001
H 1.183 1.153 2.163 -0.962 -0.025 -0.641